Electron affinities of radicals, calculated (isolated molecules, 298.15 K, ±1.8 kJ/mol)

radical: anion | electron affinity (kJ/mol)
- [O]N1C=CCC1: [O-]N1C=CCC1 | 59.2
- [S]N1C=CCC1: [S-]N1C=CCC1 | 133.0
- [O]CCN1C=CCC1: [O-]CCN1C=CCC1 | 190.6
- [O]B(O)N1C=CCC1: [O-]B(O)N1C=CCC1 | 259.9